# Conformers (computed, isolated molecules, atoms numbered as in the SMILES, hydrogens last, ±0.1 kcal/mol)

## O/N=C/c1ccccc1OC1CCCCC1

| conformer | shape | energy above the lowest (kcal/mol) |
| --- | --- | --- |
| 1 | H17-O1-N2-C3 179°; N2-C3-C4-C5 -3°; C8-C9-O10-C11 11°; C9-O10-C11-C12 -166°; O10 on C11 equatorial | 0.00 |
| 2 | H17-O1-N2-C3 180°; N2-C3-C4-C5 0°; C8-C9-O10-C11 -6°; C9-O10-C11-C12 163°; O10 on C11 axial | 0.00 |
| 3 | H17-O1-N2-C3 -180°; N2-C3-C4-C5 -15°; C8-C9-O10-C11 103°; C9-O10-C11-C12 -74°; O10 on C11 equatorial | 1.28 |
| 4 | H17-O1-N2-C3 -179°; N2-C3-C4-C5 17°; C8-C9-O10-C11 -105°; C9-O10-C11-C12 -162°; O10 on C11 equatorial | 1.30 |

## O/N=C/c1ccccc1Sc1ncnc(O)n1

| conformer | shape | energy above the lowest (kcal/mol) |
| --- | --- | --- |
| 1 | H18-O1-N2-C3 179°; N2-C3-C4-C5 -12°; C8-C9-S10-C11 112°; C9-S10-C11-N12 -177°; N14-C15-O16-H25 -179° | 0.00 |
| 2 | H18-O1-N2-C3 179°; N2-C3-C4-C5 -9°; C8-C9-S10-C11 111°; C9-S10-C11-N12 -179°; N14-C15-O16-H25 0° | 0.14 |
| 3 | H18-O1-N2-C3 -179°; N2-C3-C4-C5 10°; C8-C9-S10-C11 -110°; C9-S10-C11-N12 -3°; N14-C15-O16-H25 -180° | 0.38 |
| 4 | H18-O1-N2-C3 179°; N2-C3-C4-C5 -11°; C8-C9-S10-C11 112°; C9-S10-C11-N12 2°; N14-C15-O16-H25 0° | 0.38 |

## O/N=C/c1cccnc1

| conformer | shape | energy above the lowest (kcal/mol) |
| --- | --- | --- |
| 1 | H10-O1-N2-C3 180°; N2-C3-C4-C5 0° | 0.00 |
| 2 | H10-O1-N2-C3 180°; N2-C3-C4-C5 179° | 0.67 |

## O/N=C\c1cccnc1

| conformer | shape | energy above the lowest (kcal/mol) |
| --- | --- | --- |
| 1 | H10-O1-N2-C3 180°; N2-C3-C4-C5 -1° | 0.00 |
| 2 | H10-O1-N2-C3 180°; N2-C3-C4-C5 180° | 0.74 |

## O/N=C\c1cccnn1

| conformer | shape | energy above the lowest (kcal/mol) |
| --- | --- | --- |
| 1 | H10-O1-N2-C3 0°; N2-C3-C4-C5 -180°; hydrogen bond O1-H···N9 1.74 Å | 0.00 |
| 2 | H10-O1-N2-C3 180°; N2-C3-C4-C5 0° | 0.38 |
| 3 | H10-O1-N2-C3 180°; N2-C3-C4-C5 180° | 6.16 |

## O/N=C/c1ccnc(C(F)(F)F)n1

| conformer | shape | energy above the lowest (kcal/mol) |
| --- | --- | --- |
| 1 | H14-O1-N2-C3 -180°; N2-C3-C4-C5 0°; N7-C8-C9-F10 0° | 0.00 |
| 2 | H14-O1-N2-C3 180°; N2-C3-C4-C5 0°; N7-C8-C9-F10 153° | 0.09 |
| 3 | H14-O1-N2-C3 180°; N2-C3-C4-C5 180°; N7-C8-C9-F10 178° | 3.61 |
| 4 | H14-O1-N2-C3 -180°; N2-C3-C4-C5 179°; N7-C8-C9-F10 -21° | 3.72 |